Reaction enthalpies from bond strengths (calculated, gas phase, 298.15 K, bond dissociation enthalpies in kJ/mol, from a machine-learned potential, ±2 kJ/mol)

C=CCOC(=O)C(N)C(C)C + O → C=CCOO + CC(C)C(N)C=O; broken O-C in C=CCOC(=O)C(N)C(C)C 417.3, O-H in O 496.4; formed O-O in C=CCOO 186.7, C-H in CC(C)C(N)C=O 371.5; ΔH 913.7 - 558.2 = 355.5 kJ/mol

C=CCOC(=O)C(N)C(F)(F)F + ClCl → Cl + C=CC(Cl)OC(=O)C(N)C(F)(F)F; broken H-C in C=CCOC(=O)C(N)C(F)(F)F 351.9, Cl-Cl in ClCl 242.0; formed H-Cl in Cl 431.1, C-Cl in C=CC(Cl)OC(=O)C(N)C(F)(F)F 281.9; ΔH 593.9 - 713.0 = -119.1 kJ/mol